# Bond dissociation enthalpies (calculated, gas phase, 298.15 K, ±0.5 kcal/mol)

## COc1ccc2ccc(Br)nc2c1

bond	radicals formed	bond dissociation enthalpy (kcal/mol)
C-O	methyl radical, [CH3] + [O]c1ccc2ccc(Br)nc2c1	67.0
C-O	methoxy radical, C[O] + Brc1ccc2cc[c]cc2n1	103.7
C-Br	COc1ccc2cc[c]nc2c1 + bromine atom, [Br]	77.3
C-H	[CH2]Oc1ccc2ccc(Br)nc2c1 + hydrogen atom, [H]	98.5
C-H	COc1[c]cc2ccc(Br)nc2c1 + hydrogen atom, [H]	114.8
C-H	COc1c[c]c2ccc(Br)nc2c1 + hydrogen atom, [H]	113.2
C-H	COc1ccc2[c]cc(Br)nc2c1 + hydrogen atom, [H]	112.7
C-H	COc1ccc2c[c]c(Br)nc2c1 + hydrogen atom, [H]	114.7
C-H	COc1[c]c2nc(Br)ccc2cc1 + hydrogen atom, [H]	115.6

## CC(C)(C)c1cc2c(B(O)OC(N)=O)nccc2cn1

bond	radicals formed	bond dissociation enthalpy (kcal/mol)
C-C	methyl radical, [CH3] + C[C](C)c1cc2c(B(O)OC(N)=O)nccc2cn1	73.3
C-C	tert-butyl radical, C[C](C)C + NC(=O)OB(O)c1nccc2cn[c]cc12	96.7
C-B	CC(C)(C)c1cc2[c]nccc2cn1 + NC(=O)O[B]O	110.7
B-O	CC(C)(C)c1cc2c([B]OC(N)=O)nccc2cn1 + hydroxyl radical, [OH]	153.8
B-O	CC(C)(C)c1cc2c([B]O)nccc2cn1 + NC([O])=O	139.0
C-O	CC(C)(C)c1cc2c(B([O])O)nccc2cn1 + N[C]=O	101.0
C-N	CC(C)(C)c1cc2c(B(O)O[C]=O)nccc2cn1 + amino radical, [NH2]	107.6
C-H	[CH2]C(C)(C)c1cc2c(B(O)OC(N)=O)nccc2cn1 + hydrogen atom, [H]	102.3
C-H	CC(C)(C)c1[c]c2c(B(O)OC(N)=O)nccc2cn1 + hydrogen atom, [H]	112.3
O-H	CC(C)(C)c1cc2c(B([O])OC(N)=O)nccc2cn1 + hydrogen atom, [H]	115.7
N-H	CC(C)(C)c1cc2c(B(O)OC([NH])=O)nccc2cn1 + hydrogen atom, [H]	116.4
C-H	CC(C)(C)c1cc2c(B(O)OC(N)=O)n[c]cc2cn1 + hydrogen atom, [H]	107.9
C-H	CC(C)(C)c1cc2c(B(O)OC(N)=O)nc[c]c2cn1 + hydrogen atom, [H]	113.1
C-H	CC(C)(C)c1cc2c(B(O)OC(N)=O)nccc2[c]n1 + hydrogen atom, [H]	103.6

## CCCNC(=O)OCSC

bond	radicals formed	bond dissociation enthalpy (kcal/mol)
C-C	methyl radical, [CH3] + [CH2]CNC(=O)OCSC	90.7
C-C	ethyl radical, [CH2]C + [CH2]NC(=O)OCSC	83.6
C-N	[CH2]CC + CSCOC([NH])=O	97.0
C-N	CCC[NH] + CSCO[C]=O	102.1
C-O	CCCN[C]=O + CSC[O]	96.9
C-O	CCCNC([O])=O + [CH2]SC	81.1
C-S	[CH2]OC(=O)NCCC + C[S]	72.3
C-S	CCCNC(=O)OC[S] + methyl radical, [CH3]	73.6
C-H	[CH2]CCNC(=O)OCSC + hydrogen atom, [H]	101.6
C-H	C[CH]CNC(=O)OCSC + hydrogen atom, [H]	99.0
C-H	CC[CH]NC(=O)OCSC + hydrogen atom, [H]	94.1
N-H	CCC[N]C(=O)OCSC + hydrogen atom, [H]	108.8
C-H	CCCNC(=O)O[CH]SC + hydrogen atom, [H]	94.9
C-H	[CH2]SCOC(=O)NCCC + hydrogen atom, [H]	94.5

## CC(C)(CC(=O)O)c1ccccc1

bond	radicals formed	bond dissociation enthalpy (kcal/mol)
C-C	methyl radical, [CH3] + C[C](CC(=O)O)c1ccccc1	75.7
C-C	C[C](C)c1ccccc1 + [CH2]C(=O)O	71.0
C-C	[CH2]C(C)(C)c1ccccc1 + O=[C]O	92.3
C-O	CC(C)(C[C]=O)c1ccccc1 + hydroxyl radical, [OH]	108.9
C-C	C[C](C)CC(=O)O + phenyl radical, [c]1ccccc1	97.0
C-H	[CH2]C(C)(CC(=O)O)c1ccccc1 + hydrogen atom, [H]	102.1
C-H	CC(C)([CH]C(=O)O)c1ccccc1 + hydrogen atom, [H]	94.5
O-H	CC(C)(CC([O])=O)c1ccccc1 + hydrogen atom, [H]	109.0
C-H	CC(C)(CC(=O)O)c1[c]cccc1 + hydrogen atom, [H]	111.2
C-H	CC(C)(CC(=O)O)c1c[c]ccc1 + hydrogen atom, [H]	112.5
C-H	CC(C)(CC(=O)O)c1cc[c]cc1 + hydrogen atom, [H]	113.0

## NNC(O)c1cnns1

bond	radicals formed	bond dissociation enthalpy (kcal/mol)
N-N	amino radical, [NH2] + [NH]C(O)c1cnns1	69.0
C-N	[NH]N + O[CH]c1cnns1	58.0
C-O	NN[CH]c1cnns1 + hydroxyl radical, [OH]	82.2
C-C	NN[CH]O + [c]1cnns1	104.2
N-H	[NH]NC(O)c1cnns1 + hydrogen atom, [H]	83.6
N-H	N[N]C(O)c1cnns1 + hydrogen atom, [H]	82.6
C-H	NN[C](O)c1cnns1 + hydrogen atom, [H]	79.7
O-H	NNC([O])c1cnns1 + hydrogen atom, [H]	108.6
C-H	NNC(O)c1[c]nns1 + hydrogen atom, [H]	116.9

## Clc1ccc(C2=CC2)cc1

bond	radicals formed	bond dissociation enthalpy (kcal/mol)
C-Cl	chlorine atom, [Cl] + [c]1ccc(C2=CC2)cc1	97.0
C-C	Clc1cc[c]cc1 + [C]1=CC1	118.5
C-H	Clc1[c]cc(C2=CC2)cc1 + hydrogen atom, [H]	114.4
C-H	Clc1c[c]c(C2=CC2)cc1 + hydrogen atom, [H]	113.7
C-H	Clc1ccc(C2=[C]C2)cc1 + hydrogen atom, [H]	109.7
C-H	Clc1ccc(C2=C[CH]2)cc1 + hydrogen atom, [H]	98.8

## CS(=O)(=O)CC(=O)CS

bond	radicals formed	bond dissociation enthalpy (kcal/mol)
C-S	methyl radical, [CH3] + O=C(CS)C[S](=O)=O	74.3
C-S	C[S](=O)=O + [CH2]C(=O)CS	65.6
C-C	[CH2]S(C)(=O)=O + O=[C]CS	86.6
C-C	CS(=O)(=O)C[C]=O + [CH2]S	80.8
C-S	[CH2]C(=O)CS(C)(=O)=O + sulfanyl radical, [SH]	68.6
C-H	[CH2]S(=O)(=O)CC(=O)CS + hydrogen atom, [H]	104.7
C-H	CS(=O)(=O)[CH]C(=O)CS + hydrogen atom, [H]	99.9
C-H	CS(=O)(=O)CC(=O)[CH]S + hydrogen atom, [H]	81.7
S-H	CS(=O)(=O)CC(=O)C[S] + hydrogen atom, [H]	87.6

## CC(=O)CSC(=O)CCC#N

bond	radicals formed	bond dissociation enthalpy (kcal/mol)
C-C	methyl radical, [CH3] + N#CCCC(=O)SC[C]=O	85.1
C-C	acetyl radical, C[C]=O + [CH2]SC(=O)CCC#N	77.3
C-S	[CH2]C(C)=O + N#CCCC(=O)[S]	71.7
C-S	CC(=O)C[S] + N#CCC[C]=O	76.8
C-C	CC(=O)CS[C]=O + [CH2]CC#N	84.8
C-C	[CH2]C(=O)SCC(C)=O + [CH2]C#N	77.6
C-C	[CH2]CC(=O)SCC(C)=O + [C]#N	120.2
C-H	[CH2]C(=O)CSC(=O)CCC#N + hydrogen atom, [H]	96.9
C-H	CC(=O)[CH]SC(=O)CCC#N + hydrogen atom, [H]	89.6
C-H	CC(=O)CSC(=O)[CH]CC#N + hydrogen atom, [H]	94.4
C-H	CC(=O)CSC(=O)C[CH]C#N + hydrogen atom, [H]	93.5